## Deprotonation enthalpy by substituent, calculated (isolated molecules, 298.15 K, from a machine-learned potential, ±0.02 eV)

substituent: molecule, product, deprotonation enthalpy (eV)
- carboxy: O=C(O)CNC(=O)c1cccc(Br)c1, O=C(O)C[N-]C(=O)c1cccc(Br)c1, 14.300
- methylsulfonyl: CS(=O)(=O)CNC(=O)c1cccc(Br)c1, CS(=O)(=O)C[N-]C(=O)c1cccc(Br)c1, 14.398
- cyano: N#CCNC(=O)c1cccc(Br)c1, N#CC[N-]C(=O)c1cccc(Br)c1, 14.426
- nitro: O=C(NC[N+](=O)[O-])c1cccc(Br)c1, O=C([N-]C[N+](=O)[O-])c1cccc(Br)c1, 14.475
- carbamoyl: NC(=O)CNC(=O)c1cccc(Br)c1, NC(=O)C[N-]C(=O)c1cccc(Br)c1, 14.588
- trifluoromethyl: O=C(NCC(F)(F)F)c1cccc(Br)c1, O=C([N-]CC(F)(F)F)c1cccc(Br)c1, 14.592
- chloro: O=C(NCCl)c1cccc(Br)c1, O=C([N-]CCl)c1cccc(Br)c1, 14.637
- hydroxymethyl: O=C(NCCO)c1cccc(Br)c1, O=C([N-]CCO)c1cccc(Br)c1, 14.718
- acetamido: CC(=O)NCNC(=O)c1cccc(Br)c1, CC(=O)NC[N-]C(=O)c1cccc(Br)c1, 14.748
- mercapto: O=C(NCS)c1cccc(Br)c1, O=C([N-]CS)c1cccc(Br)c1, 14.752
- formyl: O=CCNC(=O)c1cccc(Br)c1, O=CC[N-]C(=O)c1cccc(Br)c1, 14.767
- fluoro: O=C(NCF)c1cccc(Br)c1, O=C([N-]CF)c1cccc(Br)c1, 14.775
- acetyl: CC(=O)CNC(=O)c1cccc(Br)c1, CC(=O)C[N-]C(=O)c1cccc(Br)c1, 14.793
- hydroxy: O=C(NCO)c1cccc(Br)c1, O=C([N-]CO)c1cccc(Br)c1, 14.826
- methylthio: CSCNC(=O)c1cccc(Br)c1, CSC[N-]C(=O)c1cccc(Br)c1, 14.836
- ethynyl: C#CCNC(=O)c1cccc(Br)c1, C#CC[N-]C(=O)c1cccc(Br)c1, 14.854
- acetoxy: CC(=O)OCNC(=O)c1cccc(Br)c1, CC(=O)OC[N-]C(=O)c1cccc(Br)c1, 14.888
- phenyl: O=C(NCc1ccccc1)c1cccc(Br)c1, O=C([N-]Cc1ccccc1)c1cccc(Br)c1, 14.926
- methoxycarbonyl: COC(=O)CNC(=O)c1cccc(Br)c1, COC(=O)C[N-]C(=O)c1cccc(Br)c1, 14.943
- methoxy: COCNC(=O)c1cccc(Br)c1, COC[N-]C(=O)c1cccc(Br)c1, 14.946
- amino: NCNC(=O)c1cccc(Br)c1, NC[N-]C(=O)c1cccc(Br)c1, 14.967
- vinyl: C=CCNC(=O)c1cccc(Br)c1, C=CC[N-]C(=O)c1cccc(Br)c1, 14.985
- dimethylamino: CN(C)CNC(=O)c1cccc(Br)c1, CN(C)C[N-]C(=O)c1cccc(Br)c1, 14.995
- aminomethyl: NCCNC(=O)c1cccc(Br)c1, NCC[N-]C(=O)c1cccc(Br)c1, 14.996
- benzyl: O=C(NCCc1ccccc1)c1cccc(Br)c1, O=C([N-]CCc1ccccc1)c1cccc(Br)c1, 15.005
- cyclopropyl: O=C(NCC1CC1)c1cccc(Br)c1, O=C([N-]CC1CC1)c1cccc(Br)c1, 15.021
- tert-butyl: CC(C)(C)CNC(=O)c1cccc(Br)c1, CC(C)(C)C[N-]C(=O)c1cccc(Br)c1, 15.041
- isopropyl: CC(C)CNC(=O)c1cccc(Br)c1, CC(C)C[N-]C(=O)c1cccc(Br)c1, 15.049
- ethyl: CCCNC(=O)c1cccc(Br)c1, CCC[N-]C(=O)c1cccc(Br)c1, 15.069
- methyl: CCNC(=O)c1cccc(Br)c1, CC[N-]C(=O)c1cccc(Br)c1, 15.093
- H: CNC(=O)c1cccc(Br)c1, C[N-]C(=O)c1cccc(Br)c1, 15.120